Geometry and vibrations (calculated, gas phase, Å, at the energy minimum):

C[Si](C)(C)/C=C/[C@]1(OC(F)(F)F)[C@H](Cl)[C@H]1Br, C9H13BrClF3OSi:

Vibrational wavenumbers, cm⁻¹: 15, 32, 44, 50, 67, 80, 103, 112, 139, 154, 165, 170, 180, 182, 188, 206, 228, 240, 276, 293, 302, 346, 395, 459, 483, 567, 588, 624, 634, 679, 682, 703, 706, 727, 750, 756, 785, 806, 832, 846, 867, 869, 889, 910, 987, 1013, 1026, 1060, 1076, 1176, 1211, 1216, 1243, 1263, 1290, 1290, 1296, 1297, 1303, 1337, 1412, 1458, 1460, 1462, 1470, 1471, 1479, 1664, 3028, 3028, 3028, 3105, 3110, 3111, 3112, 3113, 3115, 3116, 3145, 3200, 3210
Zero-point energy: 541 kJ/mol
Entropy at 298.15 K (vibrations below 60 cm^-1 counted as 60): 617.0 J/(mol K)
Rotational constants (GHz): 0.401, 0.208, 0.173

29
C[Si](C)(C)/C=C/[C@]1(OC(F)(F)F)[C@H](Cl)[C@H]1Br C9H13BrClF3OSi
H 1.1699 2.3972 -1.4725
H 1.2582 -1.7654 -2.4800
H 3.5858 -0.3172 0.7856
H 0.4604 -1.1006 0.9443
C -2.0442 1.0241 2.4488
H -3.0597 1.2949 2.6956
F -2.5695 -2.0342 -0.0151
C 0.3944 -0.2644 0.2497
C -1.8765 0.2282 1.1848
H 2.9662 -1.3362 -2.5973
C -1.6826 -0.4229 2.5327
C 1.3671 1.4846 -2.0364
O -3.1323 0.0536 0.5554
H 2.1836 1.6946 -2.7289
H 3.1564 1.3910 0.7008
H 4.1914 0.6761 -0.5375
H -0.6677 -0.6657 2.8055
F -2.7339 -0.5478 -1.5520
C 2.1381 -1.4815 -1.9019
C -3.2200 -0.9301 -0.3685
H 0.4810 1.2537 -2.6292
C 3.3277 0.4945 0.1040
Cl -0.8767 2.2393 2.8951
Br -2.9371 -1.6555 3.2404
F -4.4985 -1.2172 -0.5299
Si 1.8213 0.0681 -0.9122
C -0.7277 0.4607 0.2740
H 2.3946 -2.3182 -1.2505
H -0.8696 1.2964 -0.4044

C[Si](C)(C)/C=C\[C@]1(OC(F)(F)F)[C@H](Cl)[C@H]1Br, C9H13BrClF3OSi:

Vibrational wavenumbers, cm⁻¹: 19, 35, 44, 58, 81, 89, 114, 119, 133, 148, 164, 168, 177, 186, 210, 216, 230, 245, 262, 308, 332, 396, 454, 463, 512, 566, 602, 612, 638, 672, 677, 680, 704, 706, 710, 758, 772, 786, 805, 858, 867, 869, 881, 924, 968, 1009, 1014, 1064, 1074, 1174, 1210, 1223, 1242, 1262, 1289, 1290, 1296, 1297, 1315, 1380, 1410, 1457, 1461, 1462, 1470, 1474, 1480, 1644, 3025, 3029, 3032, 3100, 3104, 3108, 3109, 3110, 3135, 3136, 3162, 3206, 3227
Zero-point energy: 542 kJ/mol
Entropy at 298.15 K (vibrations below 60 cm^-1 counted as 60): 609.1 J/(mol K)
Rotational constants (GHz): 0.363, 0.253, 0.223

29
C[Si](C)(C)/C=C\[C@]1(OC(F)(F)F)[C@H](Cl)[C@H]1Br C9H13BrClF3OSi
H -3.1414 0.8064 2.1163
H -1.0385 2.7791 1.0005
Cl -3.8578 2.2248 0.3489
H -0.1773 0.6231 -2.5400
C -2.6911 1.3317 1.2904
C 2.7370 0.2796 -2.1621
C -1.3250 1.8749 1.5150
H 2.7847 1.3673 -2.2334
H 2.4178 -2.5327 -0.6303
C 1.4259 -2.1239 -0.8320
C -0.1392 0.4464 -1.4661
O -1.0775 -0.5586 1.2162
H 1.0883 -2.5251 -1.7884
Si 1.4977 -0.2601 -0.8713
H 3.0258 0.1037 1.0109
F -1.2260 -2.6895 1.4853
C 2.0065 0.4243 0.7861
H 2.4760 -0.1087 -3.1478
H 0.7523 -2.4864 -0.0571
Br -0.5716 1.7551 3.2523
C -1.9003 -1.6230 1.0945
F -2.3259 -1.8143 -0.1499
H 1.3622 0.0814 1.5937
C -1.5071 0.6561 0.6338
H 1.9978 1.5155 0.7842
H 3.7366 -0.0823 -1.9170
F -2.9865 -1.5194 1.8655
C -1.2588 0.8079 -0.8251
H -2.0846 1.2466 -1.3730

C[Si](C)(C)/C=C\[C@]1(OC(F)(F)F)[C@@H](Br)[C@H]1Cl, C9H13BrClF3OSi:

Vibrational wavenumbers, cm⁻¹: 31, 42, 46, 57, 67, 97, 105, 124, 129, 154, 159, 165, 180, 183, 200, 213, 220, 249, 268, 366, 405, 434, 455, 474, 484, 562, 583, 621, 647, 662, 683, 692, 700, 706, 710, 722, 778, 785, 807, 841, 868, 870, 881, 924, 976, 1001, 1020, 1066, 1103, 1165, 1208, 1233, 1250, 1278, 1284, 1290, 1293, 1299, 1306, 1391, 1403, 1458, 1459, 1463, 1470, 1474, 1481, 1640, 3027, 3028, 3030, 3100, 3106, 3110, 3110, 3113, 3121, 3131, 3139, 3187, 3205
Zero-point energy: 543 kJ/mol
Entropy at 298.15 K (vibrations below 60 cm^-1 counted as 60): 608.0 J/(mol K)
Rotational constants (GHz): 0.495, 0.238, 0.194

29
C[Si](C)(C)/C=C\[C@]1(OC(F)(F)F)[C@@H](Br)[C@H]1Cl C9H13BrClF3OSi
O -1.6562 -1.3668 0.6989
H 3.6610 1.5760 -0.0691
H 3.3448 0.8697 1.5160
C -1.4037 -2.5368 1.3226
C 0.3739 -1.4401 -0.7346
H -0.3880 2.4509 -1.1724
H 1.1792 2.2875 -1.9820
Br -3.6951 -2.2666 -1.5149
H -1.0753 0.5069 -1.9948
Cl -2.9693 0.9144 -0.6394
C -1.0894 -1.1896 -0.5794
F -0.2326 -2.5186 1.9631
H 2.3443 -0.9010 -0.6486
F -2.3515 -2.7345 2.2188
C 1.3319 -0.5414 -0.4710
C -1.7263 -0.0633 -1.3511
H -0.9381 1.0388 1.4654
F -1.3747 -3.5739 0.4862
Si 1.2316 1.1954 0.2582
C 0.0977 1.2426 1.7341
H 3.0320 2.5813 1.2342
C 2.9792 1.5897 0.7827
C 0.6912 2.4510 -1.0203
H -1.5142 -1.8364 -2.6609
H 0.1379 2.2313 2.1953
H 0.4007 0.5086 2.4819
H 0.6310 -2.4342 -1.0875
C -1.9890 -1.4912 -1.7546
H 0.9670 3.4502 -0.6771